Computed reaction enthalpies from bond strengths (gas phase, 298.15 K, bond dissociation enthalpies in kJ/mol, machine-learned potential, ±2 kJ/mol)

COC(O)C=CC(=O)C(F)F + N -> COC(N)O + C=CC(=O)C(F)F
Broken: C-C in COC(O)C=CC(=O)C(F)F 417, N-H in N 449
Formed: C-N in COC(N)O 386, C-H in C=CC(=O)C(F)F 466
ΔH = 866 - 852 = 14 kJ/mol

COC(O)C=CC(=O)CF + N -> COC(O)C=CC(N)=O + CF
Broken: C-C in COC(O)C=CC(=O)CF 346, N-H in N 449
Formed: C-N in COC(O)C=CC(N)=O 413, C-H in CF 423
ΔH = 795 - 836 = -41 kJ/mol

COCC(O)C=CC(=O)c1ccc(C#N)cc1 + N -> COCC(O)C=CC(N)=O + N#Cc1ccccc1
Broken: C-C in COCC(O)C=CC(=O)c1ccc(C#N)cc1 407, N-H in N 449
Formed: C-N in COCC(O)C=CC(N)=O 412, C-H in N#Cc1ccccc1 473
ΔH = 856 - 885 = -29 kJ/mol